## Proton affinities of CC(=O)c1cnccc1C(=O)O, computed (gas phase, 298.15 K, ±0.02 eV)

ion formed	atom	proton affinity (eV)
CC(=O)c1c[nH+]ccc1C(=O)O	N	9.364
CC(=[OH+])c1cnccc1C(=O)O	O	9.149